Enthalpies of isomers, computed (isolated molecules, 298.15 K, ±1.4 kJ/mol)

C10H11F8NO3

| isomer | relative enthalpy (kJ/mol) |
| --- | --- |
| O=C(CCO)[C@H]1O[C@@H](C(F)(F)F)C[C@H](C(F)(F)F)N1C(F)F | 0 |
| O=C(CCO)[C@H]1O[C@H](C(F)(F)F)C[C@H](C(F)(F)F)N1C(F)F | 6 |
| O=C(CCO)[C@H]1O[C@@H](C(F)(F)F)C[C@@H](C(F)(F)F)N1C(F)F | 18 |

C16H29BClN3O3

| isomer | relative enthalpy (kJ/mol) |
| --- | --- |
| CC(C)(C)[C@]1(CN)CC[C@](N)(C(N)=O)[C@](C)(CCl)[C@H]1C#CB(O)O | 0 |
| CC(C)(C)[C@]1(CN)CC[C@](N)(C(N)=O)[C@@](C)(CCl)[C@H]1C#CB(O)O | 0 |
| CC(C)(C)[C@]1(CN)CC[C@](N)(C(N)=O)[C@@](C)(CCl)[C@@H]1C#CB(O)O | 22 |
| CC(C)(C)[C@]1(CN)CC[C@](N)(C(N)=O)[C@](C)(CCl)[C@@H]1C#CB(O)O | 40 |

C9H10N2Si

| isomer | relative enthalpy (kJ/mol) |
| --- | --- |
| N#Cc1ccc(C(=N)C[SiH3])cc1 | 0 |
| N#Cc1ccc(CC(=N)[SiH3])cc1 | 25 |
| N#Cc1ccc(C/N=C/[SiH3])cc1 | 57 |